Conformers, calculated (gas phase, atoms numbered as in the SMILES, hydrogens last, ±0.4 kJ/mol)

COC[C@@H](O)C(=O)CO

conformer: shape | energy above the lowest (kJ/mol)
1: C1-O2-C3-C4 178°; O2-C3-C4-O5 -55°; C3-C4-O5-H16 36°; C3-C4-C6-O7 59°; C4-C6-C8-O9 -179°; hydrogen bond O5-H···O2 2.17 Å; hydrogen bond O9-H···O7 2.03 Å | 0.0
2: C1-O2-C3-C4 -180°; O2-C3-C4-O5 165°; C3-C4-O5-H16 129°; C3-C4-C6-O7 -125°; C4-C6-C8-O9 173°; hydrogen bond O5-H···O7 1.99 Å; hydrogen bond O9-H···O7 2.04 Å | 1.4
3: C1-O2-C3-C4 -175°; O2-C3-C4-O5 57°; C3-C4-O5-H16 -45°; C3-C4-C6-O7 57°; C4-C6-C8-O9 180°; hydrogen bond O5-H···O2 2.22 Å; hydrogen bond O9-H···O7 2.03 Å | 1.9
4: C1-O2-C3-C4 179°; O2-C3-C4-O5 -72°; C3-C4-O5-H16 76°; C3-C4-C6-O7 81°; C4-C6-C8-O9 27°; hydrogen bond O5-H···O9 1.93 Å; hydrogen bond O9-H···O2 1.90 Å | 4.0

CC(=O)N[C@@]12CCCC[C@@H]1[C@@H](B(O)O)CCN2

1: C1-C2-N4-C5 172°; C2-N4-C5-C6 68°; C10-C11-B12-O13 41°; C11-B12-O13-H32 177°; C11-B12-O14-H33 -176°; N4 on C5 axial; N17 on C5 equatorial; C11 on C10 axial; N4 on C5 equatorial; C6 on C5 axial; C9 on C10 equatorial; B12 on C11 equatorial; hydrogen bond N17-H···O3 2.24 Å | 0.0
2: C1-C2-N4-C5 176°; C2-N4-C5-C6 71°; C10-C11-B12-O13 140°; C11-B12-O13-H32 176°; C11-B12-O14-H33 -6°; hydrogen bond N17-H···O3 2.23 Å | 2.0
3: C1-C2-N4-C5 176°; C2-N4-C5-C6 -64°; C10-C11-B12-O13 -169°; C11-B12-O13-H32 3°; C11-B12-O14-H33 3°; hydrogen bond O14-H···O3 1.93 Å | 7.6
4: C1-C2-N4-C5 175°; C2-N4-C5-C6 70°; C10-C11-B12-O13 -146°; C11-B12-O13-H32 4°; C11-B12-O14-H33 177° | 7.7
5: C1-C2-N4-C5 -19°; C2-N4-C5-C6 60°; C10-C11-B12-O13 -139°; C11-B12-O13-H32 3°; C11-B12-O14-H33 -3°; N4 on C5 axial; N17 on C5 equatorial; C11 on C10 axial; N4 on C5 equatorial; C6 on C5 axial; C9 on C10 equatorial; B12 on C11 equatorial | 27.8